## Conformers (calculated, gas phase, atoms numbered as in the SMILES, hydrogens last, from a machine-learned potential, ±0.004 eV)

### CC(C)(C)C[P@@](CSc1n[nH]nc1CF)CC(N)=O

conformer: shape, ΔE (eV)
1: C1-C2-C5-P6 173°; C2-C5-P6-C7 161°; C5-P6-C7-S8 -176°; P6-C7-S8-C9 -137°; C7-S8-C9-N10 47°; hydrogen bond N18-H···N10 2.13 Å, 0.000
2: C1-C2-C5-P6 67°; C2-C5-P6-C7 91°; C5-P6-C7-S8 38°; P6-C7-S8-C9 81°; C7-S8-C9-N10 24°, 0.011
3: C1-C2-C5-P6 -176°; C2-C5-P6-C7 98°; C5-P6-C7-S8 173°; P6-C7-S8-C9 -178°; C7-S8-C9-N10 -130°, 0.087
4: C1-C2-C5-P6 65°; C2-C5-P6-C7 99°; C5-P6-C7-S8 175°; P6-C7-S8-C9 61°; C7-S8-C9-N10 48°, 0.094
5: C1-C2-C5-P6 65°; C2-C5-P6-C7 101°; C5-P6-C7-S8 172°; P6-C7-S8-C9 -105°; C7-S8-C9-N10 3°, 0.096

### C1CC[C@@H]2CNCCC[C@@H]2OC1

1: differs in other angles, 0.000
2: differs in other angles, 0.031
3: differs in other angles, 0.143
4: differs in other angles, 0.181
5: differs in other angles, 0.206